## Reaction energies, calculated (gas phase, 298.15 K, from a machine-learned potential, ±0.6 kcal/mol)

| reaction | type | heat of reaction (kcal/mol) | Gibbs energy of reaction (kcal/mol) |
| --- | --- | --- | --- |
| O=[N+]([O-])COB(O)O + 3 [H][H] = NCOB(O)O + 2 O | reduction of the nitro group with hydrogen | -109.0 | -105.6 |
| O=[N+]([O-])COB(O)O + ClCl = O=[N+]([O-])C(Cl)OB(O)O + Cl | chlorination of a saturated carbon | -22.7 | -21.7 |